## Bond strengths of O=Cc1cccc(C=CCCO)c1 (calculated, isolated molecules, 298.15 K, machine-learned potential, ±0.6 kcal/mol)

bond: radicals formed | bond dissociation enthalpy (kcal/mol)
C-C: formyl radical, [CH]=O + OCCC=Cc1c[c]ccc1 | 99.0
C-C: O=Cc1c[c]ccc1 + [CH]=CCCO | 117.1
C-C: [CH]=Cc1cccc(C=O)c1 + [CH2]CO | 102.2
C-C: [CH2]C=Cc1cccc(C=O)c1 + [CH2]O | 68.7
C-O: [CH2]CC=Cc1cccc(C=O)c1 + hydroxyl radical, [OH] | 95.5
C-H: O=[C]c1cccc(C=CCCO)c1 + hydrogen atom, [H] | 91.1
C-H: O=Cc1[c]ccc(C=CCCO)c1 + hydrogen atom, [H] | 113.8
C-H: O=Cc1c[c]cc(C=CCCO)c1 + hydrogen atom, [H] | 113.1
C-H: O=Cc1cc[c]c(C=CCCO)c1 + hydrogen atom, [H] | 112.3
C-H: O=Cc1cccc([C]=CCCO)c1 + hydrogen atom, [H] | 104.7
C-H: O=Cc1cccc(C=[C]CCO)c1 + hydrogen atom, [H] | 108.0
C-H: O=Cc1cccc(C=C[CH]CO)c1 + hydrogen atom, [H] | 83.5
C-H: O=Cc1cccc(C=CC[CH]O)c1 + hydrogen atom, [H] | 95.1
O-H: [O]CCC=Cc1cccc(C=O)c1 + hydrogen atom, [H] | 106.2
C-H: O=Cc1[c]c(C=CCCO)ccc1 + hydrogen atom, [H] | 112.9